# Computed enthalpies of isomers (gas phase, 298.15 K)

## C7H10O3S (±2 kJ/mol)

isomer,enthalpy above the lowest of these (kJ/mol)
C=CCOC(=S)COC(C)=O,0
C[S@@](=O)[C@H]1CC[C@H](C=O)C1=O,13
C=CCCC(=C=O)S(C)(=O)=O,85

## C10H15BrN4S (±1.1 kJ/mol)

isomer,enthalpy above the lowest of these (kJ/mol)
NNc1nsnc1C[C@@H]1CC[C@@H](/C=C\Br)C1,0
NNc1nsnc1C[C@@H]1CC[C@H](/C=C\Br)C1,4
NNc1nsnc1C[C@@H]1CC[C@H](/C=C/Br)C1,6
NNc1nsnc1C[C@@H]1CC[C@@H](/C=C/Br)C1,6

## C6H10O3 (±0.8 kJ/mol)

isomer,enthalpy above the lowest of these (kJ/mol)
C1C[C@@H]2COCO[C@@H]2O1,0
C1C[C@@H]2COCO[C@H]2O1,33

## C7H11NO4 (±0.9 kJ/mol)

isomer,enthalpy above the lowest of these (kJ/mol)
CC(=O)O[C@@H](CC(N)=O)[C@H]1CO1,0
CC(=O)O[C@@H](CC(N)=O)[C@@H]1CO1,2